**Computed heats of reaction (gas phase, 298.15 K, from a machine-learned potential, ±3 kJ/mol)**

reaction	reaction enthalpy (kJ/mol)	ΔG (kJ/mol)
COC(=O)C1COC(C(C)=O)C1 + methane (C) → ethane (CC) + COC(=O)C1COC(C=O)C1	46	42